Conformers of c1cc(CCC[C@H]2CO2)c2nccnc2c1, computed (gas phase, atoms numbered as in the SMILES, hydrogens last, ±0.004 eV):

conformer	shape	ΔE (eV)
1	C2-C3-C4-C5 -102°; C3-C4-C5-C6 65°; C4-C5-C6-C7 67°; C5-C6-C7-C8 -152°	0.000
2	C2-C3-C4-C5 -105°; C3-C4-C5-C6 60°; C4-C5-C6-C7 177°; C5-C6-C7-C8 -144°	0.044
3	C2-C3-C4-C5 -78°; C3-C4-C5-C6 -66°; C4-C5-C6-C7 -69°; C5-C6-C7-C8 -140°	0.046
4	C2-C3-C4-C5 -100°; C3-C4-C5-C6 -179°; C4-C5-C6-C7 -179°; C5-C6-C7-C8 -144°	0.052
5	C2-C3-C4-C5 102°; C3-C4-C5-C6 -63°; C4-C5-C6-C7 180°; C5-C6-C7-C8 -144°	0.053